Reaction energies (computed, gas phase, 298.15 K, ±0.4 to 0.9 kcal/mol)

reaction	ΔH (kcal/mol)	Gibbs energy of reaction (kcal/mol)	log10 K
Clc1cccc2nc(Br)[nH]c12 + Cl ⇌ Brc1nc2ccccc2[nH]1 + ClCl	29.5	29.0	-21.3
O=[N+]([O-])c1cccc2nc(Br)[nH]c12 + O ⇌ Brc1nc2ccccc2[nH]1 + O[N+](=O)[O-]	32.6	30.9	-22.7
O=[N+]([O-])c1ccc2nc(Br)[nH]c2c1 + O ⇌ Brc1nc2ccccc2[nH]1 + O[N+](=O)[O-]	30.6	29.2	-21.4
Clc1ccc2[nH]c(Br)nc2c1 + Cl ⇌ Brc1nc2ccccc2[nH]1 + ClCl	28.7	28.2	-20.7
CCS + CN(C=O)CCl ⇌ CN(CCl)C(=O)CS + C	-5.9	-3.7	2.7
CNCCl + O=C(O)CS ⇌ CN(CCl)C(=O)CS + O	-3.5	-2.0	1.5
CN(CCl)C(=O)C(S)Cl + Cl ⇌ CN(CCl)C(=O)CS + ClCl	25.3	24.4	-17.9
CC(=O)N(C)CCl + CS ⇌ CN(CCl)C(=O)CS + C	-1.8	0.3	-0.2
FC(F)C(Cl)Cl + Cl ⇌ FC(F)CCl + ClCl	24.1	23.4	-17.2
OCC(F)F + Cl ⇌ FC(F)CCl + O	-3.6	-4.2	3.1
CC(F)F + CCl ⇌ FC(F)CCl + C	0.1	1.3	-0.9
CCCl + FCF ⇌ FC(F)CCl + C	-5.4	-3.8	2.8
Fc1cc2c(C3CC3)cccc2cc1Cl + Cl ⇌ Fc1ccc2cccc(C3CC3)c2c1 + ClCl	26.7	26.2	-19.2
O=[N+]([O-])c1cc(C2CC2)c2cc(F)ccc2c1 + O ⇌ Fc1ccc2cccc(C3CC3)c2c1 + O[N+](=O)[O-]	31.0	29.6	-21.7
O=[N+]([O-])c1cc(F)cc2c(C3CC3)cccc12 + O ⇌ Fc1ccc2cccc(C3CC3)c2c1 + O[N+](=O)[O-]	25.4	23.9	-17.5
Fc1ccc2cccc(C3(Cl)CC3)c2c1 + Cl ⇌ Fc1ccc2cccc(C3CC3)c2c1 + ClCl	28.9	28.0	-20.5
Fc1cc(CCCl)on1 + Cl ⇌ CCc1cc(F)no1 + ClCl	27.4	26.8	-19.6
CCc1onc(F)c1Cl + Cl ⇌ CCc1cc(F)no1 + ClCl	23.7	23.3	-17.1
CCc1onc(F)c1[N+](=O)[O-] + O ⇌ CCc1cc(F)no1 + O[N+](=O)[O-]	21.9	20.4	-14.9
CC(Cl)c1cc(F)no1 + Cl ⇌ CCc1cc(F)no1 + ClCl	26.8	26.0	-19.1
O=[N+]([O-])c1cnoc1C1CC1 + O ⇌ c1cc(C2CC2)on1 + O[N+](=O)[O-]	27.2	25.7	-18.9
Clc1cnoc1C1CC1 + Cl ⇌ c1cc(C2CC2)on1 + ClCl	24.9	24.2	-17.8
CC(C)c1ccno1 ⇌ c1cc(C2CC2)on1 + [H][H]	37.7	29.8	-21.8
ClC1CC1c1ccno1 + Cl ⇌ c1cc(C2CC2)on1 + ClCl	28.3	27.8	-20.4
C#C + Cc1cc2ccc(S)cc2o1 ⇌ C#Cc1cc2ccc(S)cc2o1 + C	-4.3	-3.9	2.9
C#Cc1oc2cc(S)ccc2c1Cl + Cl ⇌ C#Cc1cc2ccc(S)cc2o1 + ClCl	26.4	26.0	-19.1
C#Cc1cc2c(Cl)cc(S)cc2o1 + Cl ⇌ C#Cc1cc2ccc(S)cc2o1 + ClCl	29.1	28.6	-20.9
C=Cc1cc2ccc(S)cc2o1 ⇌ C#Cc1cc2ccc(S)cc2o1 + [H][H]	45.0	36.1	-26.5
CC(=O)NCNC(=O)NCN + CC(=O)O ⇌ CC(=O)NCNC(=O)NCNC(C)=O + O	-6.6	-4.9	3.6
CC(=O)NCNC(=O)NC(Cl)NC(C)=O + Cl ⇌ CC(=O)NCNC(=O)NCNC(C)=O + ClCl	25.1	24.3	-17.8
CC + CC(=O)NCNC(=O)NCNC=O ⇌ CC(=O)NCNC(=O)NCNC(C)=O + C	-10.2	-9.5	7.0